Computed dissociation curves of COC[P@@H]C and ethanol (CCO), O···H (isolated molecules, molecules kept rigid in the shapes that they have in contact, zero with the same shapes far apart, from a machine-learned potential, ±0.1 kcal/mol)

distance (Å)  interaction energy (kcal/mol)
1.47          -2.2
1.67          -6.4
1.87          -7.3
2.07          -6.9
2.27          -6.0
2.57          -4.5
2.87          -3.3
3.37          -1.9
3.87          -1.1
4.87          -0.5
5.87          -0.2
7.87          -0.1